**Conformers (calculated, gas phase, atoms numbered as in the SMILES, hydrogens last, from a machine-learned potential, ±0.1 kcal/mol)**

**C#CC(=C)/C=C\S**

conformer	shape	energy above the lowest (kcal/mol)
1	C2-C3-C5-C6 0°; C5-C6-S7-H13 0°	0.00
2	C2-C3-C5-C6 0°; C5-C6-S7-H13 180°	0.03
3	C2-C3-C5-C6 148°; C5-C6-S7-H13 -166°	0.58
4	C2-C3-C5-C6 134°; C5-C6-S7-H13 -6°	1.04

13
C#CC(=C)/C=C\S conformer 1, 0.00 kcal/mol
C 0.24 2.43 0.05
C -0.07 1.30 -0.21
C -0.49 -0.03 -0.57
C -1.37 -0.15 -1.59
C -0.00 -1.22 0.11
C 0.86 -1.39 1.13
S 1.78 -0.28 2.11
H 0.52 3.43 0.28
H -1.72 -1.13 -1.89
H -1.75 0.72 -2.11
H -0.42 -2.14 -0.29
H 1.05 -2.40 1.45
H 1.37 0.86 1.54

13
C#CC(=C)/C=C\S conformer 2, 0.03 kcal/mol
C 1.88 0.15 1.65
C 1.29 0.01 0.61
C 0.62 -0.16 -0.65
C 1.34 -0.41 -1.75
C -0.84 -0.06 -0.72
C -1.73 0.18 0.25
S -1.45 0.44 1.96
H 2.38 0.27 2.58
H 0.85 -0.54 -2.71
H 2.42 -0.49 -1.71
H -1.24 -0.20 -1.72
H -2.78 0.21 -0.03
H -2.74 0.60 2.25

13
C#CC(=C)/C=C\S conformer 3, 0.58 kcal/mol
C -1.26 0.89 2.73
C -0.98 0.58 1.60
C -0.60 0.24 0.26
C -1.50 -0.30 -0.58
C 0.79 0.53 -0.10
C 1.57 -0.15 -0.96
S 1.09 -1.55 -1.90
H -1.52 1.16 3.72
H -2.51 -0.50 -0.24
H -1.27 -0.52 -1.61
H 1.26 1.35 0.43
H 2.59 0.17 -1.11
H 2.33 -1.90 -2.24

13
C#CC(=C)/C=C\S conformer 4, 1.04 kcal/mol
C 2.73 0.84 -0.78
C 1.65 0.33 -0.59
C 0.38 -0.27 -0.31
C -0.33 -0.86 -1.29
C -0.05 -0.23 1.10
C -1.27 0.11 1.56
S -2.70 0.63 0.71
H 3.67 1.29 -0.97
H 0.04 -0.87 -2.30
H -1.26 -1.35 -1.08
H 0.71 -0.44 1.83
H -1.43 0.10 2.63
H -2.14 0.72 -0.51

**CN[C@@H](CC[P@](C)C(=O)c1nnns1)C(N)=O**

conformer	shape	energy above the lowest (kcal/mol)
1	C1-N2-C3-C4 170°; N2-C3-C4-C5 -68°; C3-C4-C5-P6 -150°; C4-C5-P6-C7 -154°; C5-P6-C8-O9 133°	0.00
2	C1-N2-C3-C4 75°; N2-C3-C4-C5 -155°; C3-C4-C5-P6 179°; C4-C5-P6-C7 46°; C5-P6-C8-O9 -27°	0.78
3	C1-N2-C3-C4 177°; N2-C3-C4-C5 -176°; C3-C4-C5-P6 -178°; C4-C5-P6-C7 -72°; C5-P6-C8-O9 -20°	2.32
4	C1-N2-C3-C4 58°; N2-C3-C4-C5 -97°; C3-C4-C5-P6 -58°; C4-C5-P6-C7 -63°; C5-P6-C8-O9 124°	2.47
5	C1-N2-C3-C4 82°; N2-C3-C4-C5 -166°; C3-C4-C5-P6 174°; C4-C5-P6-C7 -81°; C5-P6-C8-O9 119°	2.86

**CS(=O)(=O)CS[C@@]12C[C@@H]1CCS2**

conformer	shape	energy above the lowest (kcal/mol)
1	C1-S2-C5-S6 57°; S2-C5-S6-C7 86°; C5-S6-C7-C8 -154°	0.00
2	C1-S2-C5-S6 57°; S2-C5-S6-C7 80°; C5-S6-C7-C8 -161°	0.22
3	C1-S2-C5-S6 176°; S2-C5-S6-C7 88°; C5-S6-C7-C8 -154°	1.31
4	C1-S2-C5-S6 170°; S2-C5-S6-C7 79°; C5-S6-C7-C8 -158°	1.78
5	C1-S2-C5-S6 64°; S2-C5-S6-C7 -131°; C5-S6-C7-C8 -144°	1.94

**COC[C@H]1CC[C@@H](c2ccncc2)CC1**

conformer	shape	energy above the lowest (kcal/mol)
1	C1-O2-C3-C4 116°; O2-C3-C4-C5 -63°; C6-C7-C8-C9 87°; C3 on C4 equatorial; C8 on C7 axial	0.00
2	C1-O2-C3-C4 177°; O2-C3-C4-C5 179°; C6-C7-C8-C9 64°	0.48
3	C1-O2-C3-C4 -179°; O2-C3-C4-C5 -58°; C6-C7-C8-C9 70°	0.49
4	C1-O2-C3-C4 179°; O2-C3-C4-C5 -60°; C6-C7-C8-C9 62°	0.68

**COC[C@H]1CC[C@H](c2ccncc2)CC1**

conformer	shape	energy above the lowest (kcal/mol)
1	C1-O2-C3-C4 179°; O2-C3-C4-C5 175°; C6-C7-C8-C9 117°; C3 on C4 equatorial; C8 on C7 equatorial	0.00
2	C1-O2-C3-C4 -179°; O2-C3-C4-C5 -62°; C6-C7-C8-C9 -62°; C3 on C4 equatorial; C8 on C7 equatorial	0.20
3	C1-O2-C3-C4 -77°; O2-C3-C4-C5 -179°; C6-C7-C8-C9 -63°; C3 on C4 equatorial; C8 on C7 equatorial	1.13

**C1CC[C@@H]2NCN[C@H]2C1**

conformer	shape	energy above the lowest (kcal/mol)
1	N5 on C4 equatorial; N7 on C8 equatorial	0.00
2	differs in other angles	5.23
3	differs in other angles	6.64